## Calculated electron affinities of radicals (gas phase, 298.15 K, ±0.6 kcal/mol)

| radical | anion | electron affinity (kcal/mol) |
| --- | --- | --- |
| [C]#CCC=CC=Cc1ccncc1 | [C-]#CCC=CC=Cc1ccncc1 | 74.6 |